# Bond dissociation enthalpies (computed, gas phase, 298.15 K, machine-learned potential, ±0.02 eV)

## Nc1ccc(CON=O)cc1

bond,radicals formed,bond dissociation enthalpy (eV)
C-H,Nc1[c]cc(CON=O)cc1 + [H],4.917
C-H,Nc1c[c]c(CON=O)cc1 + [H],4.891
C-N,[NH2] + O=NOCc1cc[c]cc1,4.545
C-C,Nc1cc[c]cc1 + [CH2]ON=O,4.392
N-H,[NH]c1ccc(CON=O)cc1 + [H],3.971
C-H,Nc1ccc([CH]ON=O)cc1 + [H],3.681
C-O,[CH2]c1ccc(N)cc1 + [O]N=O,2.017
N-O,Nc1ccc(C[O])cc1 + [N]=O,1.806

## O=CCON=O

bond,radicals formed,bond dissociation enthalpy (eV)
C-H,O=[C]CON=O + [H],3.877
C-H,O=C[CH]ON=O + [H],3.712
C-C,[CH]=O + [CH2]ON=O,3.392
C-O,[CH2]C=O + [O]N=O,2.149
N-O,[O]CC=O + [N]=O,1.755